Enthalpies of isomers (computed, gas phase, 298.15 K):

C15H13FN2 (±0.012 eV):

isomer	enthalpy above the lowest of these (eV)
Nc1ccc(/C=C/C=N/c2ccc(F)cc2)cc1	0.000
Nc1ccc(/C=C/C=N\c2ccc(F)cc2)cc1	0.103
Nc1ccc(/C=C\C=N\c2ccc(F)cc2)cc1	0.140
Nc1ccc(/C=C\C=N/c2ccc(F)cc2)cc1	0.234

C7H11BrO (±0.018 eV):

isomer	enthalpy above the lowest of these (eV)
C[C@H]1C[C@H](Br)CCC1=O	0.000
C[C@H]1CCC(=O)[C@H](Br)C1	0.099
O=CC1(Br)CCCCC1	0.263

C9H9BrO3 (±0.02 eV):

isomer	enthalpy above the lowest of these (eV)
O=C(OCCO)c1cccc(Br)c1	0.000
CC(=O)OCOc1cccc(Br)c1	0.125
O=C(OCBr)c1cccc(CO)c1	0.146
COC(=O)c1cccc(OCBr)c1	0.247
COCOC(=O)c1cccc(Br)c1	0.305
COC(=O)COc1cccc(Br)c1	0.498